Conformers, computed (isolated molecules, atoms numbered as in the SMILES, hydrogens last, ±0.1 kcal/mol)

**C=C[C@@H](Cl)C[C@@H](F)C=C**

conformer  shape                                                                    energy above the lowest (kcal/mol)
1          C1-C2-C3-Cl4 122°; C2-C3-C5-C6 65°; C3-C5-C6-F7 59°; C5-C6-C8-C9 117°    0.00
2          C1-C2-C3-Cl4 -4°; C2-C3-C5-C6 173°; C3-C5-C6-F7 176°; C5-C6-C8-C9 113°   0.79
3          C1-C2-C3-Cl4 123°; C2-C3-C5-C6 65°; C3-C5-C6-F7 57°; C5-C6-C8-C9 10°     0.82
4          C1-C2-C3-Cl4 118°; C2-C3-C5-C6 -62°; C3-C5-C6-F7 69°; C5-C6-C8-C9 -117°  1.16
5          C1-C2-C3-Cl4 118°; C2-C3-C5-C6 -63°; C3-C5-C6-F7 67°; C5-C6-C8-C9 117°   1.37

**C=C[C@@H](F)C[C@H](Cl)C=C**

conformer  shape                                                                      energy above the lowest (kcal/mol)
1          C1-C2-C3-F4 -4°; C2-C3-C5-C6 179°; C3-C5-C6-Cl7 -65°; C5-C6-C8-C9 -118°    0.00
2          C1-C2-C3-F4 125°; C2-C3-C5-C6 -178°; C3-C5-C6-Cl7 -64°; C5-C6-C8-C9 -120°  0.06
3          C1-C2-C3-F4 -3°; C2-C3-C5-C6 177°; C3-C5-C6-Cl7 -66°; C5-C6-C8-C9 119°     0.60
4          C1-C2-C3-F4 -4°; C2-C3-C5-C6 179°; C3-C5-C6-Cl7 -64°; C5-C6-C8-C9 1°       0.71
5          C1-C2-C3-F4 -132°; C2-C3-C5-C6 -177°; C3-C5-C6-Cl7 -63°; C5-C6-C8-C9 0°    1.68

**C=C[C@@H](C#CC)C[C@@H](N)C=C**

conformer  shape                                                                                       energy above the lowest (kcal/mol)
1          C1-C2-C3-C4 125°; C2-C3-C7-C8 66°; C3-C7-C8-N9 61°; C7-C8-N9-H22 63°; C7-C8-C10-C11 121°    0.00
2          C1-C2-C3-C4 119°; C2-C3-C7-C8 57°; C3-C7-C8-N9 57°; C7-C8-N9-H22 -71°; C7-C8-C10-C11 117°   0.42
3          C1-C2-C3-C4 -5°; C2-C3-C7-C8 166°; C3-C7-C8-N9 77°; C7-C8-N9-H22 -175°; C7-C8-C10-C11 117°  0.60
4          C1-C2-C3-C4 124°; C2-C3-C7-C8 65°; C3-C7-C8-N9 61°; C7-C8-N9-H22 -170°; C7-C8-C10-C11 -4°   0.89
5          C1-C2-C3-C4 -7°; C2-C3-C7-C8 168°; C3-C7-C8-N9 72°; C7-C8-N9-H22 60°; C7-C8-C10-C11 -132°   1.17

**C=C[C@@H](N)C[C@H](C#CC)C=C**

conformer  shape                                                                                          energy above the lowest (kcal/mol)
1          C1-C2-C3-N4 117°; C2-C3-N4-H16 56°; C2-C3-C5-C6 171°; C3-C5-C6-C7 -66°; C5-C6-C10-C11 120°     0.00
2          C1-C2-C3-N4 -9°; C2-C3-N4-H16 -53°; C2-C3-C5-C6 -179°; C3-C5-C6-C7 -54°; C5-C6-C10-C11 123°    0.07
3          C1-C2-C3-N4 124°; C2-C3-N4-H16 -54°; C2-C3-C5-C6 -174°; C3-C5-C6-C7 -52°; C5-C6-C10-C11 -111°  0.22
4          C1-C2-C3-N4 116°; C2-C3-N4-H16 64°; C2-C3-C5-C6 62°; C3-C5-C6-C7 -174°; C5-C6-C10-C11 -118°    0.54
5          C1-C2-C3-N4 -14°; C2-C3-N4-H16 179°; C2-C3-C5-C6 58°; C3-C5-C6-C7 -179°; C5-C6-C10-C11 -120°   1.69

**C=C[C@@H](N)C[C@@H](C=C)C(F)(F)F**

conformer  shape                                                                                       energy above the lowest (kcal/mol)
1          C1-C2-C3-N4 118°; C2-C3-N4-H17 65°; C2-C3-C5-C6 63°; C3-C5-C6-C7 72°; C5-C6-C7-C8 11°       0.00
2          C1-C2-C3-N4 119°; C2-C3-N4-H17 -59°; C2-C3-C5-C6 176°; C3-C5-C6-C7 150°; C5-C6-C7-C8 -120°  0.20
3          C1-C2-C3-N4 127°; C2-C3-N4-H17 -48°; C2-C3-C5-C6 -172°; C3-C5-C6-C7 175°; C5-C6-C7-C8 3°    0.90
4          C1-C2-C3-N4 2°; C2-C3-N4-H17 68°; C2-C3-C5-C6 61°; C3-C5-C6-C7 58°; C5-C6-C7-C8 -122°       0.93
5          C1-C2-C3-N4 122°; C2-C3-N4-H17 -64°; C2-C3-C5-C6 -82°; C3-C5-C6-C7 62°; C5-C6-C7-C8 -129°   1.58

**C=C[C@@H](N)C[C@H](C=C)C(F)(F)F**

conformer  shape                                                                                        energy above the lowest (kcal/mol)
1          C1-C2-C3-N4 123°; C2-C3-N4-H17 -167°; C2-C3-C5-C6 -175°; C3-C5-C6-C7 -56°; C5-C6-C7-C8 124°  0.00
2          C1-C2-C3-N4 -10°; C2-C3-N4-H17 -168°; C2-C3-C5-C6 180°; C3-C5-C6-C7 -55°; C5-C6-C7-C8 123°   0.40
3          C1-C2-C3-N4 -130°; C2-C3-N4-H17 -169°; C2-C3-C5-C6 179°; C3-C5-C6-C7 -59°; C5-C6-C7-C8 124°  1.15
4          C1-C2-C3-N4 -119°; C2-C3-N4-H17 -67°; C2-C3-C5-C6 173°; C3-C5-C6-C7 -73°; C5-C6-C7-C8 -11°   1.16
5          C1-C2-C3-N4 123°; C2-C3-N4-H17 -49°; C2-C3-C5-C6 -173°; C3-C5-C6-C7 -65°; C5-C6-C7-C8 -19°   1.57